**Conformers of Fc1ccc([C@@H]2CC[C@@H](c3ccncc3)C2)cc1, computed (gas phase, atoms numbered as in the SMILES, hydrogens last, machine-learned potential, ±0.004 eV)**

{"conformer": "1", "shape": "C4-C5-C6-C7 60°; C8-C9-C10-C11 63°", "delta_e_ev": 0.000}
{"conformer": "2", "shape": "C4-C5-C6-C7 -112°; C8-C9-C10-C11 -124°", "delta_e_ev": 0.004}
{"conformer": "3", "shape": "C4-C5-C6-C7 55°; C8-C9-C10-C11 12°", "delta_e_ev": 0.015}
{"conformer": "4", "shape": "C4-C5-C6-C7 -171°; C8-C9-C10-C11 -128°", "delta_e_ev": 0.019}
{"conformer": "5", "shape": "C4-C5-C6-C7 67°; C8-C9-C10-C11 -11°", "delta_e_ev": 0.028}